Computed geometry and vibrations (isolated molecules, Å, at the energy minimum)

NN[C@@H]1COC[C@@H](C=O)[C@@H]1/C=N/O, C7H13N3O3:

26
NN[C@@H]1COC[C@@H](C=O)[C@@H]1/C=N/O
N -0.660 1.193 2.360
N 0.601 0.740 1.868
C 0.504 -0.568 1.241
C 1.916 -1.045 0.938
O 2.516 -0.251 -0.074
C 1.831 -0.402 -1.299
C 0.386 0.097 -1.198
C -0.295 -0.142 -2.527
O -0.590 -1.248 -2.913
C -0.324 -0.645 -0.065
C -1.732 -0.185 0.127
N -2.188 0.760 -0.594
O -3.520 1.049 -0.252
H -0.481 1.726 3.199
H -1.131 1.796 1.696
H 1.023 1.405 1.231
H 0.056 -1.234 1.981
H 2.540 -0.942 1.821
H 1.896 -2.094 0.621
H 1.821 -1.455 -1.603
H 2.391 0.168 -2.039
H 0.393 1.170 -1.000
H -0.470 0.740 -3.163
H -0.370 -1.704 -0.347
H -2.354 -0.655 0.883
H -3.759 1.724 -0.892

Frequencies (harmonic, cm-1): 50, 68, 90, 112, 138, 177, 193, 221, 259, 290, 307, 348, 353, 386, 394, 406, 426, 519, 577, 661, 701, 768, 779, 859, 892, 916, 938, 951, 960, 982, 989, 1030, 1054, 1097, 1118, 1131, 1143, 1186, 1208, 1245, 1278, 1282, 1294, 1305, 1316, 1338, 1351, 1367, 1383, 1406, 1416, 1421, 1441, 1494, 1503, 1510, 1676, 1699, 1769, 2958, 3000, 3001, 3015, 3066, 3067, 3105, 3132, 3141, 3475, 3510, 3582, 3843
Zero-point energy: 5.893 eV
Entropy at 298.15 K (vibrations below 60 cm^-1 counted as 60): 470.5 J/(mol K)
Rotational constants (GHz): 0.939, 0.776, 0.475

NN[C@@H]1COC[C@@H](C=O)[C@H]1/C=N/O, C7H13N3O3:

26
NN[C@@H]1COC[C@@H](C=O)[C@H]1/C=N/O
N -0.656 3.185 -0.423
N 0.252 2.097 -0.284
C -0.364 0.851 0.152
C -0.610 0.922 1.655
O -1.117 -0.295 2.172
C -0.183 -1.338 2.003
C 0.074 -1.596 0.519
C -1.184 -2.181 -0.080
O -1.786 -1.740 -1.027
C 0.586 -0.312 -0.148
C 0.827 -0.478 -1.616
N 2.031 -0.446 -2.035
O 2.077 -0.623 -3.424
H -1.578 2.852 -0.695
H -0.745 3.639 0.475
H 0.692 1.970 -1.185
H -1.321 0.670 -0.357
H -1.347 1.685 1.893
H 0.336 1.180 2.147
H 0.762 -1.086 2.499
H -0.605 -2.218 2.487
H 0.838 -2.378 0.441
H -1.543 -3.091 0.436
H 1.551 -0.071 0.306
H -0.003 -0.627 -2.300
H 3.017 -0.569 -3.609

Frequencies (harmonic, cm-1): 49, 70, 96, 100, 144, 155, 171, 206, 263, 283, 313, 320, 355, 413, 414, 430, 455, 520, 532, 585, 679, 720, 823, 863, 900, 924, 933, 950, 975, 989, 1017, 1023, 1065, 1100, 1142, 1163, 1176, 1191, 1201, 1249, 1262, 1270, 1276, 1300, 1324, 1329, 1354, 1378, 1388, 1400, 1422, 1430, 1447, 1501, 1511, 1524, 1683, 1693, 1783, 2916, 2978, 3000, 3002, 3021, 3042, 3096, 3115, 3148, 3433, 3533, 3573, 3843
Zero-point energy: 5.885 eV
Entropy at 298.15 K (vibrations below 60 cm^-1 counted as 60): 473.5 J/(mol K)
Rotational constants (GHz): 0.887, 0.671, 0.472

NN[C@@H]1COC[C@@H](C=O)[C@H]1/C=N\O, C7H13N3O3:

26
NN[C@@H]1COC[C@@H](C=O)[C@H]1/C=N\O
N 2.033 -0.315 -1.858
N 0.683 -0.040 -2.239
C -0.108 0.447 -1.113
C 0.305 1.880 -0.806
O -0.429 2.420 0.284
C -0.193 1.697 1.471
C -0.701 0.265 1.334
C -2.204 0.290 1.216
O -2.840 -0.236 0.336
C 0.007 -0.412 0.153
C -0.472 -1.812 -0.085
N -0.100 -2.853 0.554
O 0.823 -2.522 1.567
H 2.149 -1.283 -1.578
H 2.613 -0.154 -2.668
H 0.245 -0.865 -2.630
H -1.146 0.451 -1.450
H 1.378 1.907 -0.586
H 0.103 2.514 -1.664
H -0.717 2.225 2.267
H 0.877 1.684 1.707
H -0.470 -0.277 2.259
H -2.718 0.845 2.023
H 1.064 -0.464 0.421
H -1.205 -2.013 -0.855
H 1.022 -3.383 1.942

Frequencies (harmonic, cm-1): 42, 72, 94, 125, 140, 156, 181, 211, 251, 291, 299, 355, 389, 396, 431, 435, 510, 558, 590, 662, 698, 729, 778, 852, 895, 910, 921, 925, 957, 963, 999, 1022, 1027, 1092, 1128, 1152, 1158, 1188, 1212, 1247, 1266, 1271, 1312, 1317, 1322, 1336, 1344, 1370, 1384, 1397, 1405, 1419, 1428, 1502, 1508, 1514, 1678, 1702, 1780, 2919, 3002, 3020, 3028, 3059, 3074, 3094, 3131, 3183, 3462, 3496, 3584, 3844
Zero-point energy: 5.901 eV
Entropy at 298.15 K (vibrations below 60 cm^-1 counted as 60): 467.3 J/(mol K)
Rotational constants (GHz): 0.877, 0.797, 0.555

NN[C@@H]1COCC[C@@H]1NCc1ccccc1, C12H19N3O:

35
NN[C@@H]1COCC[C@@H]1NCc1ccccc1
N -2.096 3.624 1.190
N -1.895 2.387 0.493
C -0.480 2.015 0.538
C 0.389 2.950 -0.291
O 0.018 2.895 -1.660
C 0.253 1.600 -2.190
C -0.576 0.540 -1.484
C -0.312 0.585 0.027
N -1.124 -0.302 0.845
C -1.177 -1.686 0.400
C 0.179 -2.342 0.485
C 0.691 -3.068 -0.586
C 1.941 -3.678 -0.502
C 2.692 -3.562 0.660
C 2.189 -2.834 1.736
C 0.943 -2.228 1.648
H -3.036 3.609 1.557
H -2.030 4.411 0.555
H -2.153 2.506 -0.481
H -0.180 2.060 1.585
H 1.448 2.684 -0.179
H 0.259 3.983 0.027
H 0.009 1.656 -3.249
H 1.320 1.360 -2.095
H -1.638 0.699 -1.687
H -0.311 -0.440 -1.887
H 0.738 0.312 0.181
H -2.052 0.093 0.921
H -1.873 -2.208 1.060
H -1.557 -1.808 -0.622
H 0.109 -3.155 -1.495
H 2.325 -4.237 -1.344
H 3.663 -4.033 0.728
H 2.771 -2.740 2.642
H 0.552 -1.647 2.473

Frequencies (harmonic, cm-1): 26, 34, 45, 84, 125, 149, 183, 206, 212, 269, 303, 324, 352, 368, 412, 428, 433, 472, 489, 548, 593, 627, 640, 699, 712, 752, 766, 798, 835, 864, 868, 885, 902, 929, 935, 975, 991, 998, 1007, 1018, 1027, 1036, 1049, 1055, 1085, 1105, 1134, 1138, 1165, 1172, 1189, 1193, 1208, 1224, 1238, 1259, 1267, 1297, 1302, 1323, 1331, 1339, 1354, 1362, 1368, 1380, 1396, 1399, 1417, 1485, 1488, 1500, 1501, 1511, 1513, 1524, 1533, 1634, 1654, 1675, 2971, 2985, 2992, 3010, 3031, 3057, 3082, 3090, 3107, 3109, 3163, 3179, 3188, 3196, 3206, 3466, 3483, 3533, 3579
Zero-point energy: 8.401 eV
Entropy at 298.15 K (vibrations below 60 cm^-1 counted as 60): 504.5 J/(mol K)
Rotational constants (GHz): 1.042, 0.278, 0.257

NN[C@@H]1COCC[C@H]1NCc1ccccc1, C12H19N3O:

35
NN[C@@H]1COCC[C@H]1NCc1ccccc1
N -0.961 -2.118 0.456
N -1.803 -1.139 1.061
C -2.129 0.042 0.261
C -2.865 -0.256 -1.045
O -3.180 0.926 -1.752
C -2.004 1.637 -2.103
C -1.235 2.068 -0.869
C -0.874 0.857 -0.016
N -0.277 1.255 1.251
C 1.161 1.506 1.186
C 1.977 0.287 0.825
C 2.530 0.127 -0.444
C 3.206 -1.042 -0.786
C 3.338 -2.067 0.143
C 2.798 -1.915 1.418
C 2.125 -0.747 1.753
H 0.001 -1.852 0.627
H -1.092 -2.162 -0.549
H -2.651 -1.611 1.342
H -2.791 0.651 0.885
H -2.262 -0.912 -1.688
H -3.810 -0.757 -0.839
H -1.375 1.005 -2.745
H -2.332 2.495 -2.686
H -1.847 2.746 -0.272
H -0.334 2.608 -1.169
H -0.194 0.220 -0.605
H -0.456 0.509 1.916
H 1.473 1.883 2.160
H 1.346 2.301 0.462
H 2.429 0.923 -1.172
H 3.625 -1.152 -1.776
H 3.859 -2.976 -0.121
H 2.901 -2.706 2.147
H 1.701 -0.637 2.744

Frequencies (harmonic, cm-1): 18, 40, 53, 94, 125, 152, 164, 195, 263, 286, 315, 345, 357, 375, 411, 432, 440, 452, 478, 504, 576, 605, 628, 641, 714, 766, 795, 799, 817, 862, 866, 896, 908, 927, 930, 964, 989, 995, 1007, 1018, 1022, 1048, 1050, 1064, 1098, 1125, 1139, 1157, 1163, 1173, 1174, 1195, 1198, 1220, 1230, 1267, 1286, 1308, 1314, 1334, 1338, 1345, 1356, 1359, 1367, 1386, 1404, 1409, 1426, 1484, 1487, 1490, 1497, 1506, 1511, 1520, 1531, 1632, 1650, 1689, 2939, 2971, 2977, 3038, 3040, 3047, 3092, 3095, 3095, 3113, 3163, 3165, 3186, 3195, 3208, 3464, 3485, 3538, 3557
Zero-point energy: 8.401 eV
Entropy at 298.15 K (vibrations below 60 cm^-1 counted as 60): 501.7 J/(mol K)
Rotational constants (GHz): 0.910, 0.342, 0.316